Calculated enthalpies of isomers (isolated molecules, 298.15 K, machine-learned potential, ±0.9 kJ/mol)

C11H12N2O3:

isomer: ΔH relative to the lowest isomer listed (kJ/mol)
- NC/C=C/[C@@H](C=O)c1ccc([N+](=O)[O-])cc1: 0
- NC/C=C\[C@@H](C=O)c1ccc([N+](=O)[O-])cc1: 4

C5H9NO3:

- C[C@@H](N[C@@H]1CO1)C(=O)O: 0
- C[C@@H](N[C@H]1CO1)C(=O)O: 0

C5H8BNO5:

- COC(=O)CC(=O)/N=C\B(O)O: 0
- COC(=O)CC(=O)/N=C/B(O)O: 1

C5H10OSi:

- C=C(C)[C@@H]1O[C@H]1[SiH3]: 0
- C=C(C)[C@@H]1O[C@@H]1[SiH3]: 4